# Enthalpies of isomers of C12H12OS (calculated, isolated molecules, 298.15 K, ±3 kJ/mol)

{"isomer": "COCc1ccc(-c2ccccc2)s1", "enthalpy_above_the_lowest_of_these_kj_per_mol": 0}
{"isomer": "CSc1cocc1Cc1ccccc1", "enthalpy_above_the_lowest_of_these_kj_per_mol": 6}
{"isomer": "C=C/C=C(\\Cc1ccccc1)C(=O)S", "enthalpy_above_the_lowest_of_these_kj_per_mol": 15}
{"isomer": "C#CCSC(=O)Cc1ccc(C)cc1", "enthalpy_above_the_lowest_of_these_kj_per_mol": 93}